# Calculated conformers (gas phase, atoms numbered as in the SMILES, hydrogens last, machine-learned potential, ±0.4 kJ/mol)

## CC/C=N\OC(=O)Cc1ccc(N)cc1

conformer	shape	relative energy (kJ/mol)
1	C1-C2-C3-N4 -79°; C3-N4-O5-C6 159°; N4-O5-C6-O7 -2°; O5-C6-C8-C9 53°; C6-C8-C9-C10 -102°	0.0
2	C1-C2-C3-N4 80°; C3-N4-O5-C6 -167°; N4-O5-C6-O7 -175°; O5-C6-C8-C9 74°; C6-C8-C9-C10 60°	1.6
3	C1-C2-C3-N4 81°; C3-N4-O5-C6 -172°; N4-O5-C6-O7 -177°; O5-C6-C8-C9 78°; C6-C8-C9-C10 -117°	1.9
4	C1-C2-C3-N4 -81°; C3-N4-O5-C6 -172°; N4-O5-C6-O7 -176°; O5-C6-C8-C9 76°; C6-C8-C9-C10 61°	2.1
5	C1-C2-C3-N4 82°; C3-N4-O5-C6 159°; N4-O5-C6-O7 -4°; O5-C6-C8-C9 65°; C6-C8-C9-C10 79°	3.2

## CC/C=N\OC(=O)Cc1ccncc1

conformer	shape	relative energy (kJ/mol)
1	C1-C2-C3-N4 -80°; C3-N4-O5-C6 171°; N4-O5-C6-O7 177°; O5-C6-C8-C9 -74°; C6-C8-C9-C10 125°	0.0
2	C1-C2-C3-N4 82°; C3-N4-O5-C6 -172°; N4-O5-C6-O7 -178°; O5-C6-C8-C9 74°; C6-C8-C9-C10 52°	0.0
3	C1-C2-C3-N4 82°; C3-N4-O5-C6 -176°; N4-O5-C6-O7 -179°; O5-C6-C8-C9 76°; C6-C8-C9-C10 57°	0.0
4	C1-C2-C3-N4 -82°; C3-N4-O5-C6 -173°; N4-O5-C6-O7 -178°; O5-C6-C8-C9 76°; C6-C8-C9-C10 57°	0.4

## CCCC(=O)O/N=C/C(C)(C)C

conformer	shape	relative energy (kJ/mol)
1	C1-C2-C3-C4 -68°; C2-C3-C4-O5 -24°; C3-C4-O6-N7 176°; C4-O6-N7-C8 179°; N7-C8-C9-C10 -121°	0.0
2	C1-C2-C3-C4 69°; C2-C3-C4-O5 17°; C3-C4-O6-N7 -178°; C4-O6-N7-C8 178°; N7-C8-C9-C10 121°	0.0
3	C1-C2-C3-C4 180°; C2-C3-C4-O5 0°; C3-C4-O6-N7 0°; C4-O6-N7-C8 180°; N7-C8-C9-C10 0°	0.6
4	C1-C2-C3-C4 -72°; C2-C3-C4-O5 -5°; C3-C4-O6-N7 0°; C4-O6-N7-C8 178°; N7-C8-C9-C10 120°	0.8
5	C1-C2-C3-C4 -180°; C2-C3-C4-O5 5°; C3-C4-O6-N7 -178°; C4-O6-N7-C8 -173°; N7-C8-C9-C10 123°	0.9

## CCCC(=O)O/N=C\C(C)(C)C

conformer	shape	relative energy (kJ/mol)
1	C1-C2-C3-C4 -180°; C2-C3-C4-O5 0°; C3-C4-O6-N7 0°; C4-O6-N7-C8 -180°; N7-C8-C9-C10 61°	0.0
2	C1-C2-C3-C4 -72°; C2-C3-C4-O5 -6°; C3-C4-O6-N7 1°; C4-O6-N7-C8 179°; N7-C8-C9-C10 61°	0.2
3	C1-C2-C3-C4 177°; C2-C3-C4-O5 -98°; C3-C4-O6-N7 2°; C4-O6-N7-C8 179°; N7-C8-C9-C10 -180°	2.7
4	C1-C2-C3-C4 -69°; C2-C3-C4-O5 -16°; C3-C4-O6-N7 177°; C4-O6-N7-C8 -180°; N7-C8-C9-C10 -180°	2.7
5	C1-C2-C3-C4 -67°; C2-C3-C4-O5 -26°; C3-C4-O6-N7 174°; C4-O6-N7-C8 171°; N7-C8-C9-C10 63°	2.7